Conformers (calculated, isolated molecules, atoms numbered as in the SMILES, hydrogens last, ±0.4 kJ/mol):

CSC(=O)/C=C/C(O)O:

{"conformer": "1", "shape": "C1-S2-C3-O4 0°; S2-C3-C5-C6 -179°; C5-C6-C7-O8 0°; C6-C7-O8-H16 179°; C6-C7-O9-H17 56°", "delta_e_kj_per_mol": 0.0}
{"conformer": "2", "shape": "C1-S2-C3-O4 0°; S2-C3-C5-C6 1°; C5-C6-C7-O8 -1°; C6-C7-O8-H16 179°; C6-C7-O9-H17 57°", "delta_e_kj_per_mol": 4.0}
{"conformer": "3", "shape": "C1-S2-C3-O4 0°; S2-C3-C5-C6 178°; C5-C6-C7-O8 -109°; C6-C7-O8-H16 -57°; C6-C7-O9-H17 -180°", "delta_e_kj_per_mol": 4.8}
{"conformer": "4", "shape": "C1-S2-C3-O4 1°; S2-C3-C5-C6 4°; C5-C6-C7-O8 -130°; C6-C7-O8-H16 179°; C6-C7-O9-H17 58°", "delta_e_kj_per_mol": 7.8}

CSC(=O)/C=C\C(O)O:

{"conformer": "1", "shape": "C1-S2-C3-O4 0°; S2-C3-C5-C6 -168°; C5-C6-C7-O8 171°; C6-C7-O8-H16 171°; C6-C7-O9-H17 76°; hydrogen bond O9-H···O4 2.01 Å", "delta_e_kj_per_mol": 0.0}
{"conformer": "2", "shape": "C1-S2-C3-O4 0°; S2-C3-C5-C6 180°; C5-C6-C7-O8 -64°; C6-C7-O8-H16 66°; C6-C7-O9-H17 -66°; hydrogen bond O8-H···O4 2.08 Å; hydrogen bond O9-H···O4 2.06 Å", "delta_e_kj_per_mol": 2.1}
{"conformer": "3", "shape": "C1-S2-C3-O4 1°; S2-C3-C5-C6 164°; C5-C6-C7-O8 -72°; C6-C7-O8-H16 179°; C6-C7-O9-H17 -56°; hydrogen bond O9-H···O4 1.79 Å", "delta_e_kj_per_mol": 2.4}
{"conformer": "4", "shape": "C1-S2-C3-O4 -1°; S2-C3-C5-C6 -169°; C5-C6-C7-O8 -48°; C6-C7-O8-H16 56°; C6-C7-O9-H17 179°; hydrogen bond O8-H···O4 1.77 Å", "delta_e_kj_per_mol": 2.5}

COP(=O)(CCCN)OC:

{"conformer": "1", "shape": "C1-O2-P3-O4 47°; O2-P3-C5-C6 -60°; P3-C5-C6-C7 -53°; C5-C6-C7-N8 -50°; C6-C7-N8-H20 87°; hydrogen bond N8-H···O4 2.30 Å", "delta_e_kj_per_mol": 0.0}
{"conformer": "2", "shape": "C1-O2-P3-O4 45°; O2-P3-C5-C6 -77°; P3-C5-C6-C7 -78°; C5-C6-C7-N8 -63°; C6-C7-N8-H20 167°", "delta_e_kj_per_mol": 3.6}
{"conformer": "3", "shape": "C1-O2-P3-O4 -35°; O2-P3-C5-C6 -179°; P3-C5-C6-C7 173°; C5-C6-C7-N8 -62°; C6-C7-N8-H20 174°", "delta_e_kj_per_mol": 3.8}
{"conformer": "4", "shape": "C1-O2-P3-O4 49°; O2-P3-C5-C6 -57°; P3-C5-C6-C7 -51°; C5-C6-C7-N8 -51°; C6-C7-N8-H20 -47°", "delta_e_kj_per_mol": 4.9}
{"conformer": "5", "shape": "C1-O2-P3-O4 45°; O2-P3-C5-C6 -85°; P3-C5-C6-C7 59°; C5-C6-C7-N8 56°; C6-C7-N8-H20 -66°", "delta_e_kj_per_mol": 5.1}